**Electron affinities of radicals, computed (gas phase, 298.15 K, ±2 kJ/mol)**

{"radical": "N#C[CH]C=CC=CC=O", "anion": "N#C[CH-]C=CC=CC=O", "electron_affinity_kj_per_mol": 259}